**Reaction enthalpies from bond strengths (computed, gas phase, 298.15 K, bond dissociation enthalpies in kJ/mol, from a machine-learned potential, ±2 kJ/mol)**

CC(=O)C(C)C#N + N -> CN + CC(C#N)C=O; broken C-C in CC(=O)C(C)C#N 366, N-H in N 449; formed C-N in CN 352, C-H in CC(C#N)C=O 382; ΔH 815 - 734 = 81 kJ/mol

CC#CCC(O)C#N + OO -> N#CC(O)CC#CCO + O; broken C-H in CC#CCC(O)C#N 384, O-O in OO 210; formed C-O in N#CC(O)CC#CCO 340, H-O in O 496; ΔH 594 - 836 = -242 kJ/mol

C=CC1CCC(F)C1 + S -> C=CS + FC1CCCC1; broken C-C in C=CC1CCC(F)C1 409, S-H in S 380; formed C-S in C=CS 361, C-H in FC1CCCC1 404; ΔH 789 - 765 = 24 kJ/mol